Computed tautomers (gas phase, 298.15 K, ±0.02 eV)

tautomer A: tautomer B | ΔH (A to B) (eV) | ΔG (A to B) (eV) | B at equilibrium (%)
CC=C1C=CC(C(F)(F)F)=N1: C=Cc1ccc(C(F)(F)F)[nH]1 | -0.394 | -0.397 | >99
CS(=O)(=O)C1C=C(O)N(c2ccccc2)CC1: CS(=O)(=O)C1CCN(c2ccccc2)C(=O)C1 | -0.766 | -0.763 | >99
C=CC(Cl)N=C(O)c1ccccc1: C=CC(Cl)NC(=O)c1ccccc1 | -0.481 | -0.503 | >99
C=C(O)NCOC(=O)NCC#N: CC(=O)NCOC(=O)NCC#N | -1.046 | -1.081 | >99
CC(O)=NCOC(=O)NCC#N: CC(=O)NCOC(=O)NCC#N | -0.622 | -0.649 | >99
C=C(O)NCOC(O)=NCC#N: CC(=O)NCOC(=O)NCC#N | -1.770 | -1.811 | >99
CC(=O)NCOC(O)=NCC#N: CC(=O)NCOC(=O)NCC#N | -0.921 | -0.939 | >99
CC(O)=NC(N)Cc1ccc(C#N)cc1: CC(=O)NC(N)Cc1ccc(C#N)cc1 | -0.450 | -0.487 | >99
C=C(O)NC(N)Cc1ccc(C#N)cc1: CC(=O)NC(N)Cc1ccc(C#N)cc1 | -1.068 | -1.103 | >99
C=CCCOOC(=C)O: C=CCCOOC(C)=O | -1.020 | -1.065 | >99
C=C1N=CNC(Cl)=N1: Cc1ncnc(Cl)n1 | -0.853 | -0.860 | >99
C=C1N=CN=C(Cl)N1: Cc1ncnc(Cl)n1 | -0.849 | -0.868 | >99
C=C1N=C(Cl)N=CN1: Cc1ncnc(Cl)n1 | -0.833 | -0.860 | >99
C=C(O)OC(C(=O)O)C(=O)O: CC(=O)OC(C(=O)O)C(=O)O | -1.201 | -1.242 | >99
CC(=O)OC(C(=O)O)=C(O)O: CC(=O)OC(C(=O)O)C(=O)O | -0.348 | -0.410 | >99
C=C(O)OC(C(=O)O)=C(O)O: CC(=O)OC(C(=O)O)C(=O)O | -1.477 | -1.560 | >99